**Acidities of C=CC(=O)Cc1ccc(F)cc1, calculated (isolated molecules, 298.15 K, ±2 kJ/mol)**

ion formed: atom; deprotonation enthalpy (kJ/mol)
- C=CC(=O)[CH-]c1ccc(F)cc1: C; 1434